**Reaction energies, computed (isolated molecules, 298.15 K, ±0.6 kcal/mol)**

reaction: reaction enthalpy (kcal/mol)
C#CC1CC(S)CO1 + [H][H] -> C=CC1CC(S)CO1: -42.9
C#CC1CC(S)CO1 + ClCl -> C#CC1OCC(S)C1Cl + Cl: -28.9
C#CC1COC(Br)C1 + Cl -> C#CC1COC(Cl)C1 + Br: 1.6
C#CC1COC(Br)C1 -> C#CC1C=COC1 + Br: 18.6
C#CC1COC(C#N)C1 + ClCl -> C#CC1COC(C#N)C1Cl + Cl: -26.8
C#CC1COC(C#N)C1 + C -> C#CC1COC(C)C1 + C#N: 3.9
C#CC1COC(C)C1 + [H][H] -> C=CC1COC(C)C1: -40.6
C#CC1COC(C)C1 + ClCl -> C#CC1COC(C)C1Cl + Cl: -28.9